Calculated electron affinities of radicals (isolated molecules, 298.15 K, ±2 kJ/mol)

radical: anion; electron affinity (kJ/mol)
[CH2]C(=O)Oc1nc(S(C)(=O)=O)c[nH]1: [CH2-]C(=O)Oc1nc(S(C)(=O)=O)c[nH]1; 292.7
[CH2]S(=O)(=O)c1c[nH]c(OC(C)=O)n1: [CH2-]S(=O)(=O)c1c[nH]c(OC(C)=O)n1; 213.4
CC(=O)OC1=NC(S(C)(=O)=O)=C[N]1: CC(=O)Oc1nc(S(C)(=O)=O)c[n-]1; 370.5
C=CCC(=NC)c1ccc([NH])cc1: C=CCC(=NC)c1ccc([NH-])cc1; 189.4
[CH2]S(=O)(=O)CC(C=O)S(C)(=O)=O: [CH2-]S(=O)(=O)CC(C=O)S(C)(=O)=O; 282.5
CS(=O)(=O)[CH]C(C=O)S(C)(=O)=O: CS(=O)(=O)[CH-]C(C=O)S(C)(=O)=O; 289.3
CS(=O)(=O)C[C](C=O)S(C)(=O)=O: CS(=O)(=O)C[C-](C=O)S(C)(=O)=O; 376.4
[CH2]S(=O)(=O)C(C=O)CS(C)(=O)=O: [CH2-]S(=O)(=O)C(C=O)CS(C)(=O)=O; 303.9